## Computed reaction thermochemistry (isolated molecules, 298.15 K, machine-learned potential, ±0.6 kcal/mol)

reaction	type	reaction enthalpy (kcal/mol)
N#Cc1cnc[nH]1 + chlorine, ClCl -> N#Cc1[nH]cnc1Cl + hydrogen chloride, Cl	chlorination of the aromatic ring	-26.4
N#Cc1cnc[nH]1 + methane, C -> hydrogen cyanide, C#N + Cc1cnc[nH]1	exchange of groups with methane	6.9
N#Cc1cnc[nH]1 + nitric acid, O[N+](=O)[O-] -> N#Cc1[nH]cnc1[N+](=O)[O-] + water, O	nitration of the aromatic ring with nitric acid	-22.6
N#Cc1cnc[nH]1 + chlorine, ClCl -> N#Cc1cnc(Cl)[nH]1 + hydrogen chloride, Cl	chlorination of the aromatic ring	-26.3
N#Cc1cnc[nH]1 + nitric acid, O[N+](=O)[O-] -> N#Cc1cnc([N+](=O)[O-])[nH]1 + water, O	nitration of the aromatic ring with nitric acid	-22.9
O=C(O)Cc1cnc[nH]1 + methane, C -> CCc1cnc[nH]1 + formic acid, O=CO	exchange of groups with methane	10.3
O=C(O)Cc1cnc[nH]1 + nitric acid, O[N+](=O)[O-] -> O=C(O)Cc1[nH]cnc1[N+](=O)[O-] + water, O	nitration of the aromatic ring with nitric acid	-30.5
O=C(O)Cc1cnc[nH]1 + methylamine, CN -> CNC(=O)Cc1cnc[nH]1 + water, O	condensation of the acid with methylamine	-8.2
O=C(O)Cc1cnc[nH]1 + nitric acid, O[N+](=O)[O-] -> O=C(O)Cc1cnc([N+](=O)[O-])[nH]1 + water, O	nitration of the aromatic ring with nitric acid	-26.2
O=C(O)Cc1cnc[nH]1 + chlorine, ClCl -> O=C(O)Cc1cnc(Cl)[nH]1 + hydrogen chloride, Cl	chlorination of the aromatic ring	-27.4
O=C(O)Cc1cnc[nH]1 + chlorine, ClCl -> O=C(O)C(Cl)c1cnc[nH]1 + hydrogen chloride, Cl	chlorination of a saturated carbon	-24.8
O=C(O)Cc1cnc[nH]1 + methane, C -> acetic acid, CC(=O)O + Cc1cnc[nH]1	exchange of groups with methane	2.5
O=C(O)Cc1cnc[nH]1 + methanol, CO -> COC(=O)Cc1cnc[nH]1 + water, O	esterification with methanol	-5.3
O=Cc1cnc[nH]1 + nitric acid, O[N+](=O)[O-] -> O=Cc1[nH]cnc1[N+](=O)[O-] + water, O	nitration of the aromatic ring with nitric acid	-25.2
O=Cc1cnc[nH]1 + methanol, CO -> COC(O)c1cnc[nH]1	addition of methanol to the carbonyl group	-6.5
O=Cc1cnc[nH]1 + chlorine, ClCl -> O=Cc1cnc(Cl)[nH]1 + hydrogen chloride, Cl	chlorination of the aromatic ring	-26.8
O=Cc1cnc[nH]1 + hydrogen cyanide, C#N -> N#CC(O)c1cnc[nH]1	addition of hydrogen cyanide to the carbonyl group	-5.7
O=Cc1cnc[nH]1 + water, O -> OC(O)c1cnc[nH]1	hydration of the carbonyl group	-1.5
O=Cc1cnc[nH]1 + hydrogen peroxide, OO -> O=C(O)c1cnc[nH]1 + water, O	oxidation of the C(=O)-H group with hydrogen peroxide	-86.3
O=Cc1cnc[nH]1 + nitric acid, O[N+](=O)[O-] -> O=Cc1cnc([N+](=O)[O-])[nH]1 + water, O	nitration of the aromatic ring with nitric acid	-23.4
O=Cc1cnc[nH]1 + methane, C -> formaldehyde, C=O + Cc1cnc[nH]1	exchange of groups with methane	14.6
O=[N+]([O-])c1cnc[nH]1 + chlorine, ClCl -> O=[N+]([O-])c1cnc(Cl)[nH]1 + hydrogen chloride, Cl	chlorination of the aromatic ring	-26.2
O=[N+]([O-])c1cnc[nH]1 + nitric acid, O[N+](=O)[O-] -> O=[N+]([O-])c1cnc([N+](=O)[O-])[nH]1 + water, O	nitration of the aromatic ring with nitric acid	-22.1
O=[N+]([O-])c1cnc[nH]1 + chlorine, ClCl -> O=[N+]([O-])c1[nH]cnc1Cl + hydrogen chloride, Cl	chlorination of the aromatic ring	-25.0
O=[N+]([O-])c1cnc[nH]1 + 3 hydrogen, [H][H] -> Nc1cnc[nH]1 + 2 water, O	reduction of the nitro group with hydrogen	-108.8
O=[N+]([O-])c1cnc[nH]1 + nitric acid, O[N+](=O)[O-] -> O=[N+]([O-])c1nc[nH]c1[N+](=O)[O-] + water, O	nitration of the aromatic ring with nitric acid	-17.7
OB(O)c1cnc[nH]1 + chlorine, ClCl -> OB(O)c1cnc(Cl)[nH]1 + hydrogen chloride, Cl	chlorination of the aromatic ring	-27.3
OB(O)c1cnc[nH]1 + nitric acid, O[N+](=O)[O-] -> O=[N+]([O-])c1ncc(B(O)O)[nH]1 + water, O	nitration of the aromatic ring with nitric acid	-25.5
OB(O)c1cnc[nH]1 + nitric acid, O[N+](=O)[O-] -> O=[N+]([O-])c1nc[nH]c1B(O)O + water, O	nitration of the aromatic ring with nitric acid	-32.9
OB(O)c1cnc[nH]1 + chlorine, ClCl -> OB(O)c1[nH]cnc1Cl + hydrogen chloride, Cl	chlorination of the aromatic ring	-30.7